# Computed electron affinities of radicals (isolated molecules, 298.15 K, ±0.03 eV)

radical	anion	electron affinity (eV)
[CH2]C(=O)n1nnnc1NS(=O)(=O)C1CC(C)CC1C(=O)O	[CH2-]C(=O)n1nnnc1NS(=O)(=O)C1CC(C)CC1C(=O)O	3.666
CC(=O)n1nnnc1[N]S(=O)(=O)C1CC(C)CC1C(=O)O	CC(=O)n1nnnc1[N-]S(=O)(=O)C1CC(C)CC1C(=O)O	4.586
CC(=O)n1nnnc1NS(=O)(=O)[C]1CC(C)CC1C(=O)O	CC(=O)n1nnnc1NS(=O)(=O)[C-]1CC(C)CC1C(=O)O	2.614
CC(=O)n1nnnc1NS(=O)(=O)C1CC(C)C[C]1C(=O)O	CC(=O)n1nnnc1NS(=O)(=O)C1CC(C)C[C-]1C(=O)O	2.778
CC(=O)n1nnnc1NS(=O)(=O)C1CC(C)CC1C([O])=O	CC(=O)n1nnnc1NS(=O)(=O)C1CC(C)CC1C(=O)[O-]	4.472
CC(Br)(C(=O)[N]c1nn[nH]n1)C(Cl)CN	CC(Br)(C(=O)[N-]c1nn[nH]n1)C(Cl)CN	3.625
CC(Br)(C(=O)NC1=N[N]N=N1)C(Cl)CN	CC(Br)(C(=O)Nc1nn[n-]n1)C(Cl)CN	3.926
CC(Br)(C[NH])CSc1nnc([N+](=O)[O-])c(Br)n1	CC(Br)(C[NH-])CSc1nnc([N+](=O)[O-])c(Br)n1	2.039